# Conformers of O=[N+]([O-])/C=C/C=C/Cl, computed (gas phase, atoms numbered as in the SMILES, hydrogens last, ±0.1 kcal/mol)

| conformer | shape | energy above the lowest (kcal/mol) |
| --- | --- | --- |
| 1 | O1-N2-C4-C5 0°; C4-C5-C6-C7 -180° | 0.00 |
| 2 | O1-N2-C4-C5 -179°; C4-C5-C6-C7 -34° | 3.22 |